**Conformers of NCc1cnc(N)cn1, computed (isolated molecules, atoms numbered as in the SMILES, hydrogens last, from a machine-learned potential, ±0.4 kJ/mol)**

conformer,shape,relative energy (kJ/mol)
1,H10-N1-C2-C3 179°; N1-C2-C3-C4 79°; N5-C6-N7-H15 -19°,0.0
2,H10-N1-C2-C3 59°; N1-C2-C3-C4 -175°; N5-C6-N7-H15 -155°,0.4
3,H10-N1-C2-C3 -65°; N1-C2-C3-C4 97°; N5-C6-N7-H15 -19°,5.3